Relaxed molecules: calculated positions (Å); atoms in no particular order

| atom | x (Å) | y (Å) | z (Å) |
| --- | --- | --- | --- |
| C1 | -1.75 | 0.86 | -3.77 |
| H2 | 3.21 | -0.06 | 4.15 |
| C3 | -1.76 | -2.33 | -1.51 |
| H4 | -1.86 | -4.40 | -0.62 |
| C5 | 0.25 | 0.71 | -0.15 |
| C6 | 2.36 | 1.13 | 1.97 |
| O7 | -0.41 | 0.73 | -1.41 |
| H8 | -0.70 | 1.11 | -3.74 |
| O9 | 3.45 | 1.41 | 2.70 |
| C10 | 3.36 | 1.02 | 4.07 |
| H11 | -2.29 | 0.90 | -0.60 |
| C12 | -1.85 | -1.13 | -0.87 |
| C13 | -1.89 | -3.34 | -0.49 |
| H14 | 0.37 | -0.31 | 0.21 |
| H15 | -2.19 | -2.99 | 1.69 |
| C16 | -2.39 | 0.45 | -2.68 |
| H17 | -3.44 | 0.19 | -2.72 |
| H18 | 4.31 | 1.31 | 4.51 |
| H19 | 1.77 | 1.69 | -1.37 |
| H20 | -2.27 | 0.94 | -4.71 |
| H21 | -0.33 | 1.25 | 0.60 |
| H22 | -1.62 | -2.47 | -2.56 |
| H23 | 3.46 | 2.03 | 0.31 |
| C24 | -2.05 | -2.67 | 0.67 |
| C25 | 1.59 | 1.36 | -0.36 |
| H26 | 2.54 | 1.53 | 4.56 |
| O27 | -2.04 | -1.33 | 0.47 |
| C28 | 2.53 | 1.55 | 0.57 |
| C29 | -1.75 | 0.28 | -1.33 |
| O30 | 1.37 | 0.59 | 2.42 |

Bonds of each atom but hydrogen, with their lengths:
C1: H8 1.08, C16 1.33, H20 1.08
C3: C12 1.36, C13 1.44, H22 1.07
C5: O7 1.42, H14 1.09, H21 1.09, C25 1.50
C6: O9 1.34, C28 1.47, O30 1.21
O7: C5 1.42, C29 1.42
O9: C6 1.34, C10 1.43
C10: H2 1.09, O9 1.43, H18 1.09, H26 1.08
C12: C3 1.36, O27 1.37, C29 1.49
C13: C3 1.44, H4 1.07, C24 1.35
C16: C1 1.33, H17 1.08, C29 1.50
C24: C13 1.35, H15 1.08, O27 1.35
C25: C5 1.50, H19 1.08, C28 1.34
O27: C12 1.37, C24 1.35
C28: C6 1.47, H23 1.08, C25 1.34
C29: O7 1.42, H11 1.10, C12 1.49, C16 1.50
O30: C6 1.21

Double bonds: C1=C16, C6=O30, C25=C28
Aromatic bonds: C3:C12, C3:C13, C12:O27, C13:C24, C24:O27

SMILES: C=C[C@H](OC/C=C\C(=O)OC)c1ccco1

Atoms in the order of the SMILES: C1, C16, C29, O7, C5, C25, C28, C6, O30, O9, C10, C12, C3, C13, C24, O27

| atom | x (Å) | y (Å) | z (Å) |
| --- | --- | --- | --- |
| H1 | 4.31 | -1.59 | 1.01 |
| H2 | 3.65 | 0.06 | 0.95 |
| H3 | 0.80 | -0.57 | 0.01 |
| H4 | -2.42 | 0.30 | -4.14 |
| N5 | 2.26 | -1.43 | 1.39 |
| H6 | 1.12 | -3.17 | 1.65 |
| H7 | 1.70 | -0.65 | 3.26 |
| C8 | 3.46 | -0.98 | 0.70 |
| O9 | 0.93 | -0.06 | 3.31 |
| H10 | -0.43 | 1.91 | 2.27 |
| C11 | -0.69 | 0.92 | 1.88 |
| C12 | 2.00 | -2.84 | 1.10 |
| C13 | -1.18 | 2.09 | -1.70 |
| H14 | 1.83 | -3.01 | 0.03 |
| H15 | -3.66 | 1.44 | -3.65 |
| H16 | -3.29 | -0.55 | -1.70 |
| H17 | 3.35 | -1.06 | -0.39 |
| H18 | -0.81 | 2.87 | -2.35 |
| H19 | -2.51 | -0.67 | 0.63 |
| C20 | 1.13 | -0.63 | 1.05 |
| C21 | -0.74 | 2.02 | -0.38 |
| C22 | -2.10 | 1.17 | -2.20 |
| H23 | -0.02 | 2.74 | -0.02 |
| H24 | -2.08 | 2.03 | -4.17 |
| H25 | 2.86 | -3.44 | 1.41 |
| C26 | 0.50 | 0.03 | 2.02 |
| C27 | -2.57 | 0.18 | -1.33 |
| H28 | -1.47 | 0.53 | 2.54 |
| C29 | -2.59 | 1.24 | -3.62 |
| C30 | -2.13 | 0.11 | -0.02 |
| C31 | -1.21 | 1.03 | 0.47 |

Bonds of each atom but hydrogen, with their lengths:
N5: C8 1.46, C12 1.46, C20 1.43
C8: H1 1.09, H2 1.09, N5 1.46, H17 1.10
O9: H7 0.97, C26 1.36
C11: H10 1.10, C26 1.49, H28 1.09, C31 1.51
C12: N5 1.46, H6 1.09, H14 1.10, H25 1.09
C13: H18 1.08, C21 1.39, C22 1.39
C20: H3 1.09, N5 1.43, C26 1.33
C21: C13 1.39, H23 1.08, C31 1.39
C22: C13 1.39, C27 1.40, C29 1.50
C26: O9 1.36, C11 1.49, C20 1.33
C27: H16 1.09, C22 1.40, C30 1.38
C29: H4 1.09, H15 1.09, C22 1.50, H24 1.09
C30: H19 1.08, C27 1.38, C31 1.39
C31: C11 1.51, C21 1.39, C30 1.39

Double bond: C20=C26
Aromatic bonds: C13:C21, C13:C22, C21:C31, C22:C27, C27:C30, C30:C31

SMILES: Cc1ccc(C/C(O)=C/N(C)C)cc1

Atoms in the order of the SMILES: C29, C22, C27, C30, C31, C11, C26, O9, C20, N5, C8, C12, C21, C13

| atom | x (Å) | y (Å) | z (Å) |
| --- | --- | --- | --- |
| C1 | -0.99 | -0.16 | 0.74 |
| C2 | 0.66 | 3.06 | 2.61 |
| H3 | -0.05 | -0.64 | 0.49 |
| H4 | 0.87 | 2.30 | 3.37 |
| H5 | -2.42 | -3.46 | 0.06 |
| H6 | 1.10 | -3.13 | -0.48 |
| H7 | -0.79 | 4.18 | -0.11 |
| C8 | 1.92 | 1.27 | 0.47 |
| H9 | 0.58 | -1.97 | -3.97 |
| H10 | 2.12 | 0.48 | 1.19 |
| H11 | 1.54 | -3.77 | 1.20 |
| C12 | 0.79 | -3.39 | 0.52 |
| Si13 | 0.41 | 2.27 | 0.93 |
| C14 | -1.21 | -2.48 | -1.34 |
| H15 | -0.23 | 3.60 | 2.92 |
| C16 | -0.50 | -1.92 | -3.85 |
| H17 | 0.95 | 4.33 | -0.35 |
| H18 | -0.83 | -0.92 | -4.12 |
| C19 | -0.88 | -2.23 | -2.47 |
| H20 | 2.80 | 1.92 | 0.43 |
| C21 | -1.59 | -2.75 | 0.04 |
| H22 | -0.95 | -2.63 | -4.54 |
| C23 | 0.12 | 3.62 | -0.33 |
| H24 | -2.05 | 1.56 | 1.22 |
| S25 | -2.35 | -1.26 | 0.82 |
| H26 | 0.02 | 3.20 | -1.33 |
| H27 | 1.49 | 3.76 | 2.59 |
| C28 | -0.48 | -3.27 | 0.90 |
| H29 | 1.80 | 0.81 | -0.51 |
| H30 | -0.78 | -3.53 | 1.91 |
| C31 | -1.07 | 1.16 | 0.98 |

Bonds of each atom but hydrogen, with their lengths:
C1: H3 1.08, S25 1.75, C31 1.34
C2: H4 1.10, Si13 1.87, H15 1.09, H27 1.09
C8: H10 1.09, Si13 1.87, H20 1.09, H29 1.09
C12: H6 1.08, H11 1.08, C28 1.33
Si13: C2 1.87, C8 1.87, C23 1.87, C31 1.85
C14: C19 1.20, C21 1.46
C16: H9 1.09, H18 1.09, C19 1.46, H22 1.09
C19: C14 1.20, C16 1.46
C21: H5 1.09, C14 1.46, S25 1.85, C28 1.50
C23: H7 1.09, Si13 1.87, H17 1.09, H26 1.09
S25: C1 1.75, C21 1.85
C28: C12 1.33, C21 1.50, H30 1.09
C31: C1 1.34, Si13 1.85, H24 1.09

Double bonds: C1=C31, C12=C28
Triple bond: C14#C19

SMILES: C=C[C@H](C#CC)S/C=C/[Si](C)(C)C

Atoms in the order of the SMILES: C12, C28, C21, C14, C19, C16, S25, C1, C31, Si13, C8, C23, C2

| atom | x (Å) | y (Å) | z (Å) |
| --- | --- | --- | --- |
| C1 | 0.78 | -0.89 | 2.30 |
| H2 | 0.41 | 1.31 | 0.65 |
| C3 | -2.09 | 0.13 | 0.08 |
| N4 | 1.17 | -0.33 | -2.22 |
| C5 | 1.48 | 0.35 | -0.96 |
| C6 | 0.19 | 0.69 | -0.22 |
| O7 | -0.39 | -0.13 | 2.62 |
| H8 | -2.86 | -0.57 | -0.24 |
| H9 | 2.07 | -0.33 | -0.34 |
| C10 | -0.46 | -1.06 | 1.54 |
| C11 | -0.69 | -0.48 | 0.18 |
| O12 | -2.01 | 1.16 | -0.92 |
| H13 | 1.05 | -1.63 | 3.04 |
| O14 | -0.39 | 2.35 | -1.91 |
| H15 | 0.86 | 0.35 | -2.90 |
| H16 | 2.00 | -0.76 | -2.60 |
| H17 | 1.59 | -0.32 | 1.88 |
| H18 | 2.06 | 1.27 | -1.09 |
| C19 | -0.72 | 1.51 | -1.12 |
| H20 | -1.06 | -1.94 | 1.77 |
| H21 | -0.58 | -1.26 | -0.58 |
| H22 | -2.39 | 0.59 | 1.02 |

Bonds of each atom but hydrogen, with their lengths:
C1: O7 1.43, C10 1.46, H13 1.08, H17 1.08
C3: H8 1.09, C11 1.53, O12 1.44, H22 1.09
N4: C5 1.46, H15 1.01, H16 1.01
C5: N4 1.46, C6 1.53, H9 1.09, H18 1.10
C6: H2 1.09, C5 1.53, C11 1.52, C19 1.52
O7: C1 1.43, C10 1.43
C10: C1 1.46, O7 1.43, C11 1.50, H20 1.09
C11: C3 1.53, C6 1.52, C10 1.50, H21 1.09
O12: C3 1.44, C19 1.35
O14: C19 1.20
C19: C6 1.52, O12 1.35, O14 1.20

Double bond: O14=C19

SMILES: NC[C@H]1C(=O)OC[C@@H]1[C@H]1CO1

Atoms in the order of the SMILES: N4, C5, C6, C19, O14, O12, C3, C11, C10, C1, O7

| atom | x (Å) | y (Å) | z (Å) |
| --- | --- | --- | --- |
| H1 | 2.80 | -2.33 | 0.95 |
| O2 | 0.66 | 1.80 | -0.15 |
| C3 | -0.03 | 2.22 | -2.66 |
| H4 | -0.67 | 2.90 | -2.10 |
| N5 | 1.96 | -1.80 | 0.80 |
| H6 | 0.99 | 2.59 | -2.66 |
| O7 | 2.41 | -1.15 | -1.36 |
| C8 | -0.03 | -0.65 | 1.21 |
| O9 | -0.09 | 0.91 | -2.07 |
| C10 | 1.68 | -1.18 | -0.40 |
| C11 | -2.30 | -0.22 | 1.56 |
| O12 | 0.96 | -2.16 | 2.85 |
| H13 | -0.40 | -1.17 | -0.86 |
| H14 | 0.13 | 0.31 | 1.69 |
| C15 | 0.29 | -0.56 | -0.28 |
| C16 | 0.98 | -1.64 | 1.77 |
| C17 | 0.31 | 0.86 | -0.81 |
| F18 | -3.44 | -0.83 | 1.76 |
| F19 | -2.39 | 0.49 | 0.42 |
| H20 | -0.40 | 2.09 | -3.67 |
| O21 | -1.33 | -1.15 | 1.49 |
| F22 | -2.09 | 0.66 | 2.54 |

Bonds of each atom but hydrogen, with their lengths:
O2: C17 1.20
C3: H4 1.09, H6 1.09, O9 1.44, H20 1.08
N5: H1 1.00, C10 1.38, C16 1.39
O7: C10 1.21
C8: H14 1.09, C15 1.53, C16 1.52, O21 1.42
O9: C3 1.44, C17 1.32
C10: N5 1.38, O7 1.21, C15 1.53
C11: F18 1.31, F19 1.35, O21 1.35, F22 1.33
O12: C16 1.20
C15: C8 1.53, C10 1.53, H13 1.09, C17 1.52
C16: N5 1.39, C8 1.52, O12 1.20
C17: O2 1.20, O9 1.32, C15 1.52
F18: C11 1.31
F19: C11 1.35
O21: C8 1.42, C11 1.35
F22: C11 1.33

Double bonds: O2=C17, O7=C10, O12=C16

SMILES: COC(=O)[C@H]1C(=O)NC(=O)[C@@H]1OC(F)(F)F

Atoms in the order of the SMILES: C3, O9, C17, O2, C15, C10, O7, N5, C16, O12, C8, O21, C11, F19, F18, F22

| atom | x (Å) | y (Å) | z (Å) |
| --- | --- | --- | --- |
| H1 | 1.80 | 2.07 | 1.52 |
| C2 | -1.61 | 0.25 | 0.02 |
| H3 | 0.89 | -1.15 | -1.18 |
| H4 | 0.77 | -1.53 | 1.27 |
| H5 | 0.97 | 0.50 | -1.83 |
| H6 | 2.42 | -0.29 | -1.19 |
| C7 | 1.34 | -0.17 | -1.05 |
| H8 | -1.62 | 2.31 | -0.15 |
| N9 | -1.09 | 1.52 | -0.51 |
| C10 | -2.72 | -1.88 | -0.86 |
| C11 | -1.65 | -0.89 | -0.93 |
| C12 | 1.96 | 1.64 | 0.54 |
| H13 | 1.26 | -0.25 | 2.40 |
| O14 | -1.41 | -2.18 | -0.37 |
| H15 | -0.49 | 1.27 | 1.55 |
| H16 | -3.01 | -2.42 | -1.76 |
| C17 | -0.36 | 0.85 | 0.56 |
| H18 | 3.01 | 1.37 | 0.45 |
| H19 | -1.17 | -0.71 | -1.88 |
| H20 | 2.45 | -0.96 | 1.31 |
| H21 | 1.73 | 2.39 | -0.22 |
| C22 | 1.41 | -0.65 | 1.39 |
| H23 | -3.48 | -1.79 | -0.10 |
| C24 | 1.08 | 0.40 | 0.34 |
| H25 | -2.46 | 0.31 | 0.69 |

Bonds of each atom but hydrogen, with their lengths:
C2: N9 1.47, C11 1.48, C17 1.49, H25 1.08
C7: H3 1.09, H5 1.09, H6 1.10, C24 1.52
N9: C2 1.47, H8 1.02, C17 1.46
C10: C11 1.46, O14 1.43, H16 1.09, H23 1.08
C11: C2 1.48, C10 1.46, O14 1.43, H19 1.08
C12: H1 1.08, H18 1.09, H21 1.09, C24 1.53
O14: C10 1.43, C11 1.43
C17: C2 1.49, N9 1.46, H15 1.08, C24 1.52
C22: H4 1.09, H13 1.10, H20 1.09, C24 1.52
C24: C7 1.52, C12 1.53, C17 1.52, C22 1.52

SMILES: CC(C)(C)[C@H]1N[C@H]1[C@@H]1CO1

Atoms in the order of the SMILES: C7, C24, C22, C12, C17, N9, C2, C11, C10, O14